# Computed geometry (gas phase, Å, at the energy minimum)

## C#CCC/C(O)=C\CO, C7H10O2

Rotational constants (GHz): 1.642, 1.540, 0.935

19
C7H10O2
C 2.2803 -1.3003 0.7476
H -1.1956 -0.5175 1.0889
H -2.1639 -1.2450 -0.1918
C -0.8873 0.2880 -0.8640
O 1.3698 1.9190 1.0302
C -1.1772 -0.8516 0.0556
H 1.6577 1.0240 0.8249
C -0.4198 1.4982 -0.5399
H -0.5374 1.3280 1.5941
C 1.1833 -1.6112 0.3537
C -0.0402 1.9371 0.8366
H 3.2542 -1.0537 1.0924
H -0.1071 -2.2870 -1.1499
H -0.8809 0.6303 -2.7429
O -1.1359 -0.0879 -2.1582
C -0.1533 -1.9875 -0.1034
H -0.4869 -2.8533 0.4688
H -0.2182 2.2008 -1.3428
H -0.3418 2.9697 1.0002

## C#CCC/C(O)=C/Cl, C6H7ClO

Rotational constants (GHz): 2.812, 0.951, 0.807

15
C6H7ClO
C -1.3361 0.5282 1.3685
H 2.0136 0.3632 -1.5576
C -0.8762 -0.6104 -2.5344
H -0.2670 -1.4360 2.2590
H 1.7652 0.9934 0.7742
C -0.1000 0.0811 1.1387
O 0.4131 -1.0391 1.7012
H 0.4199 1.6890 -0.1343
C 0.0894 -0.4058 -1.8431
H -1.7458 1.4081 0.9071
C 1.2338 -0.1308 -0.9781
Cl -2.3925 -0.3249 2.4414
H -1.7210 -0.8021 -3.1477
H 1.6466 -1.0706 -0.6124
C 0.8571 0.7566 0.2175

## C#CCC/C(O)=C\N(C)C, C8H13NO

Rotational constants (GHz): 2.925, 0.643, 0.595

23
C8H13NO
H -1.1364 3.2934 -3.9501
H -1.3427 0.4102 1.7586
H -1.4934 -2.2142 1.9274
H -0.0385 -3.1246 1.4716
N 0.2195 -1.0525 1.4140
H 1.3243 -1.8959 2.9739
H 1.2757 0.0006 -2.9144
H 1.4622 -0.2115 -0.5066
O -0.9361 2.0588 -0.1146
C 0.4263 0.3265 -2.3139
H 1.3959 -0.1293 2.8736
C -0.6227 -2.2305 1.2550
C 0.7458 -0.9951 2.7709
H 1.5755 1.5067 -0.9224
C -0.5102 0.1327 1.1106
C -0.6947 2.4479 -3.4836
H -0.0543 -0.9209 3.5227
C -0.2065 0.9164 0.0715
H -0.8353 2.3514 -1.0265
H -0.2846 -0.5002 -2.2832
C -0.1956 1.4734 -2.9767
H -0.9823 -2.2859 0.2298
C 0.9079 0.6426 -0.8878